## Effects of one substituent, calculated (isolated molecules, 298.15 K, from a machine-learned potential, ±0.5 kcal/mol)

### Bond dissociation enthalpy

substituent	molecule	product	bond dissociation enthalpy (kcal/mol)
ethyl	CCCOC(=O)c1cccc(Br)c1	[CH2]CC + [O]C(=O)c1cccc(Br)c1	90.8
acetamido	CC(=O)NCOC(=O)c1cccc(Br)c1	[CH2]NC(C)=O + [O]C(=O)c1cccc(Br)c1	87.5
carbamoyl	NC(=O)COC(=O)c1cccc(Br)c1	[CH2]C(N)=O + [O]C(=O)c1cccc(Br)c1	84.9
formyl	O=CCOC(=O)c1cccc(Br)c1	[CH2]C=O + [O]C(=O)c1cccc(Br)c1	80.4
bromo	O=C(OCBr)c1cccc(Br)c1	[O]C(=O)c1cccc(Br)c1 + [CH2]Br	87.0

substituent	molecule	product	bond dissociation enthalpy (kcal/mol)
H	COP(=O)(OC)Oc1ccco1	COP(=O)(OC)Oc1c[c]co1 + [H]	119.8
hydroxymethyl	COP(=O)(OC)Oc1ccc(CO)o1	COP(=O)(OC)Oc1c[c]c(CO)o1 + [H]	119.9
dimethylamino	COP(=O)(OC)Oc1ccc(N(C)C)o1	COP(=O)(OC)Oc1c[c]c(N(C)C)o1 + [H]	120.3
acetoxy	COP(=O)(OC)Oc1ccc(OC(C)=O)o1	COP(=O)(OC)Oc1c[c]c(OC(C)=O)o1 + [H]	121.0
acetyl	COP(=O)(OC)Oc1ccc(C(C)=O)o1	COP(=O)(OC)Oc1c[c]c(C(C)=O)o1 + [H]	120.9

### Oxime formation with NO

substituent	molecule	product	reaction enthalpy (kcal/mol)
chloromethyl	NCC(=O)CCl	NCC(CCl)=NO + O	-12.2
H	NCC=O	NCC=NO + O	-11.9
allyl	C=CCC(=O)CN	C=CCC(CN)=NO + O	-10.3
carboxy	NCC(=O)C(=O)O	NCC(=NO)C(=O)O + O	-14.2
cyclopropyl	NCC(=O)C1CC1	NCC(=NO)C1CC1 + O	-6.5